Calculated electron affinities of radicals (isolated molecules, 298.15 K, machine-learned potential, ±1.8 kJ/mol)

radical,anion,electron affinity (kJ/mol)
CO[CH]C(=O)OCN,CO[CH-]C(=O)OCN,147.6
[CH2]C(=O)N=CC=O,[CH2-]C(=O)N=CC=O,253.6
[C]#CC(C)CC(F)(F)F,[C-]#CC(C)CC(F)(F)F,311.1
BCCC([O])=O,BCCC(=O)[O-],337.7
FCC1=N[N]C=N1,FCc1nc[n-]n1,357.4